Geometry (calculated, isolated molecules, Å, at the energy minimum)

27
C10H14O3
H -1.086 1.337 -3.573
C 0.769 -0.162 1.153
C -0.664 0.167 -1.780
C 3.067 0.782 0.392
O 1.042 -1.072 0.100
H -0.212 0.301 1.001
C -0.250 -0.888 3.312
H 0.265 -2.683 -0.819
H 3.936 1.337 0.721
O 2.002 1.593 -0.125
H -0.681 -2.123 0.551
C -0.105 -1.787 -0.319
H 1.779 1.593 1.977
H 1.706 -1.386 2.723
H -1.174 -0.380 3.066
H 3.240 -0.130 -0.161
H -3.036 1.462 -1.168
C -1.558 0.906 -2.696
H -1.936 -1.467 -1.510
C -2.782 1.557 -2.217
H 0.287 0.633 -1.545
O -2.840 0.337 -2.957
H -3.171 2.425 -2.733
C -0.987 -1.012 -1.251
C 1.809 0.930 1.120
C 0.786 -0.868 2.477
H -0.205 -1.405 4.260

Structure: C=C[C@H](OC/C=C/[C@@H]1CO1)[C@H]1CO1

27
C10H14O3
C 2.053 -0.650 -1.579
H 1.156 -0.545 1.523
C 0.026 1.253 1.715
H 1.961 0.262 -2.159
C 0.775 -1.147 -0.952
H 3.000 -2.631 -1.654
H -1.500 2.926 3.132
C -3.476 2.423 2.332
O 3.230 -0.713 -0.765
H -3.996 2.759 3.220
H -0.592 -0.808 -2.635
H -0.148 -3.652 -1.566
H 0.516 1.680 2.584
H 1.784 0.812 0.601
H -1.727 1.173 0.564
H -3.979 1.667 1.741
C 0.859 0.315 0.909
C -0.536 -2.863 -2.197
C -2.015 2.505 2.275
C -0.186 -1.593 -2.008
H 3.808 -1.361 -2.707
H -1.221 -3.146 -2.983
O 0.125 -0.128 -0.215
C -1.235 1.583 1.436
O -2.841 3.451 1.576
C 3.129 -1.583 -1.896
H 1.031 -1.987 -0.292

Structure: C=C[C@H](OC/C=C/[C@@H]1CO1)[C@@H]1CO1

28
C9H14O4S
O 1.663 -1.459 2.408
H 0.985 2.852 0.480
C -0.843 -1.811 -1.818
C -1.271 3.136 -0.928
H -0.030 -1.317 -2.329
H -1.756 -2.261 0.029
H 2.529 0.904 -0.284
C -0.950 -1.763 -0.492
C 1.638 -3.337 0.614
H 1.767 0.607 1.271
H -1.574 -2.342 -2.409
H 2.127 -4.004 1.320
H -0.498 -0.317 1.021
C 1.569 0.750 0.207
H -1.618 3.326 -1.939
C -2.090 3.667 0.168
O -0.369 -2.878 2.229
C 0.682 1.934 -0.011
O 1.050 -0.456 -0.356
H 0.951 -3.884 -0.024
H 2.370 -2.784 0.033
C -0.423 1.936 -0.754
C 0.023 -1.042 0.384
O -0.877 4.311 -0.226
S 0.727 -2.195 1.604
H -2.047 3.169 1.128
H -0.742 1.040 -1.273
H -2.994 4.219 -0.054

Structure: C=C[C@H](OC/C=C/[C@H]1CO1)S(C)(=O)=O

28
C9H14O4S
C 2.431 1.146 -0.181
H 1.972 2.250 -1.919
O -1.937 0.741 -2.466
O 0.068 1.614 -3.647
C -1.528 1.047 0.613
O -0.087 -3.059 1.837
H -2.800 0.447 2.236
H -0.195 -1.222 -3.553
H 0.504 -2.340 3.743
H -1.476 2.077 0.985
S -0.510 0.843 -2.584
H 3.498 1.289 -0.267
H 0.405 -1.258 0.831
H -0.369 2.508 -0.983
C 0.787 -2.339 2.697
H 2.058 0.577 0.658
C 0.158 -0.789 -2.620
C -1.887 0.139 1.739
H -2.307 1.007 -0.151
C 0.118 1.525 -1.019
C -0.056 -1.623 1.734
O -0.271 0.705 0.038
H -0.225 -1.345 -1.769
H 1.843 -2.461 2.490
C -1.286 -0.959 2.205
H 1.242 -0.731 -2.608
C 1.604 1.675 -1.080
H -1.754 -1.465 3.042

Structure: C=C[C@H](OC/C=C\[C@H]1CO1)S(C)(=O)=O

28
C9H14O4S
C 1.589 -0.438 0.734
C 3.473 -0.425 2.365
H -0.814 0.770 1.874
H -4.022 -0.841 -2.413
C -1.258 1.278 -2.318
S 0.230 -1.312 1.586
H 0.701 1.955 -2.562
H -1.417 -0.497 2.982
H -1.936 -0.428 -1.103
C -3.501 0.099 -2.544
C 0.065 1.176 -2.163
O -0.710 -1.734 0.582
H 1.676 -0.214 -1.933
C -0.534 -0.041 2.541
H -1.668 2.129 -2.849
H -3.642 0.596 -3.496
O 1.055 0.534 -0.115
H 0.157 0.287 3.312
H 0.109 -0.820 -1.368
C -2.265 0.338 -1.793
H 4.102 0.091 3.075
H 2.088 -1.249 0.191
H 2.321 1.273 1.871
C 2.506 0.217 1.716
C 0.741 0.061 -1.436
O -3.507 0.960 -1.411
O 0.813 -2.286 2.462
H 3.648 -1.481 2.214

Structure: C=C[C@H](OC/C=C\[C@@H]1CO1)S(C)(=O)=O

27
C9H14O3S
C -0.204 1.680 -0.479
H 2.486 1.471 -3.750
H 1.651 2.408 0.188
H -1.705 1.844 1.040
C 0.142 -1.670 2.303
C -0.755 -1.592 3.284
H 0.995 -2.333 2.386
C 1.577 2.474 -2.001
H -1.606 -0.932 3.200
H -2.277 -1.724 -0.304
H -0.645 -2.180 4.182
O 0.127 -1.251 -1.637
C 0.052 -0.885 1.033
H 1.371 0.407 -2.720
C 1.012 2.192 -0.663
S 0.063 -2.066 -0.398
C 1.715 1.397 -2.994
H -1.765 -3.097 0.734
H 0.976 -0.326 0.854
C -1.638 -2.599 -0.225
C -0.753 1.345 0.865
H -1.822 -3.292 -1.042
O -1.063 -0.052 0.989
H 2.266 3.309 -2.063
H -0.057 1.637 1.657
O 0.680 2.379 -3.102
H -0.824 1.457 -1.338

Structure: C=C[C@H](OC/C=C/[C@H]1CO1)[S@@](C)=O